**Bond strengths (calculated, isolated molecules, 298.15 K, ±1.9 kJ/mol)**

O=CC=CC(O)CC(=O)O:

bond: radicals formed | bond dissociation enthalpy (kJ/mol)
C-C: formyl radical ([CH]=O) + [CH]=CC(O)CC(=O)O | 404
C-C: [CH]=CC=O + O=C(O)C[CH]O | 407
C-O: O=CC=C[CH]CC(=O)O + hydroxyl radical ([OH]) | 331
C-C: O=CC=C[CH]O + [CH2]C(=O)O | 235
C-C: [CH2]C(O)C=CC=O + O=[C]O | 395
C-O: O=[C]CC(O)C=CC=O + hydroxyl radical ([OH]) | 457
C-H: O=[C]C=CC(O)CC(=O)O + hydrogen atom ([H]) | 378
C-H: O=C[C]=CC(O)CC(=O)O + hydrogen atom ([H]) | 457
C-H: O=CC=[C]C(O)CC(=O)O + hydrogen atom ([H]) | 459
C-H: O=CC=C[C](O)CC(=O)O + hydrogen atom ([H]) | 311
O-H: [O]C(C=CC=O)CC(=O)O + hydrogen atom ([H]) | 457
C-H: O=CC=CC(O)[CH]C(=O)O + hydrogen atom ([H]) | 407
O-H: [O]C(=O)CC(O)C=CC=O + hydrogen atom ([H]) | 468

O=CC=CC(O)CF:

C-C: formyl radical ([CH]=O) + [CH]=CC(O)CF | 408
C-C: [CH]=CC=O + O[CH]CF | 412
C-O: O=CC=C[CH]CF + hydroxyl radical ([OH]) | 334
C-C: O=CC=C[CH]O + [CH2]F | 257
C-F: [CH2]C(O)C=CC=O + fluorine atom ([F]) | 475
C-H: O=[C]C=CC(O)CF + hydrogen atom ([H]) | 378
C-H: O=C[C]=CC(O)CF + hydrogen atom ([H]) | 462
C-H: O=CC=[C]C(O)CF + hydrogen atom ([H]) | 461
C-H: O=CC=C[C](O)CF + hydrogen atom ([H]) | 286
O-H: [O]C(C=CC=O)CF + hydrogen atom ([H]) | 457
C-H: O=CC=CC(O)[CH]F + hydrogen atom ([H]) | 424

O=CC=CC(O)Cl:

C-C: formyl radical ([CH]=O) + [CH]=CC(O)Cl | 405
C-C: [CH]=CC=O + O[CH]Cl | 410
C-O: O=CC=C[CH]Cl + hydroxyl radical ([OH]) | 329
C-Cl: O=CC=C[CH]O + chlorine atom ([Cl]) | 228
C-H: O=[C]C=CC(O)Cl + hydrogen atom ([H]) | 379
C-H: O=C[C]=CC(O)Cl + hydrogen atom ([H]) | 459
C-H: O=CC=[C]C(O)Cl + hydrogen atom ([H]) | 457
C-H: O=CC=C[C](O)Cl + hydrogen atom ([H]) | 289
O-H: [O]C(Cl)C=CC=O + hydrogen atom ([H]) | 452